# Geometry, computed (gas phase, Å, at the energy minimum)

22
C8H11N3
H 2.01 -3.34 -2.29
C -2.27 1.65 1.22
C 2.22 -1.58 -1.15
H 2.30 2.23 1.48
N -1.62 0.73 0.30
C -0.26 0.63 0.31
C -2.41 -0.38 -0.19
H -2.41 -1.22 0.52
N 0.42 1.57 0.99
C 1.61 -0.47 -0.41
H -2.00 -0.73 -1.13
H -3.28 1.83 0.86
H 3.30 -1.59 -1.18
C 1.52 -2.54 -1.76
H -1.72 2.58 1.25
H -2.32 1.24 2.23
H 0.44 -2.53 -1.72
N 0.27 -0.40 -0.37
H -3.43 -0.04 -0.34
C 2.41 0.47 0.24
C 1.74 1.47 0.93
H 3.48 0.41 0.21

Structure: C=Cc1ccnc(N(C)C)n1

20
C6H11NO2
H 0.74 1.27 1.80
H -1.63 1.23 -1.75
H -0.47 -0.63 2.91
C 1.28 0.52 1.22
C -0.16 -0.21 -1.23
H 1.07 -1.51 2.87
C -0.22 0.90 -3.39
H 0.66 0.29 -3.66
H -1.27 1.24 0.57
H -0.37 -2.22 2.15
H 2.20 0.29 1.76
O -1.61 0.34 0.64
N 0.53 -0.71 1.03
H 1.55 0.95 0.26
C -0.61 -0.55 0.16
H 0.71 -0.76 -1.58
C -0.75 0.67 -2.04
C 0.16 -1.29 2.31
O -0.69 1.70 -4.17
H -1.12 -1.52 0.13

Structure: CN(C)[C@@H](O)/C=C/C=O

20
C6H11NO2
C -1.55 -2.34 -1.44
H 0.81 -0.68 -0.85
H -0.92 1.82 1.17
H -1.56 1.04 -0.72
C -1.19 0.02 -0.72
O 0.11 -1.00 1.06
H 2.45 0.38 1.31
H 0.55 2.77 1.38
C 0.15 1.76 1.32
C 0.18 -0.19 -0.11
C -1.93 -0.93 -1.31
H -0.06 -1.90 0.74
N 0.78 1.08 0.19
H -2.88 -0.65 -1.76
H 0.34 1.24 2.27
O -0.63 -2.88 -0.86
H 2.64 1.95 0.51
H 2.67 0.47 -0.45
C 2.21 0.96 0.41
H -2.17 -2.93 -2.14

Structure: CN(C)[C@@H](O)/C=C\C=O

39
C12H22N4Si
Si 0.21 -0.80 2.36
H 1.13 -0.67 -0.88
H -2.07 -0.44 1.45
H -0.12 2.06 1.53
H -1.72 1.29 -1.38
C 1.13 1.49 -2.30
C -1.60 -0.36 2.43
H -1.76 0.66 2.80
N -2.09 -1.54 -2.92
C -0.21 -0.40 -3.24
H 0.90 3.37 -0.23
H 1.54 2.19 2.12
H -0.05 -2.76 0.87
H 2.40 2.43 -0.14
H -3.25 0.47 -1.81
H -0.48 -0.20 -0.36
H 0.50 -1.14 4.80
C 1.31 2.37 -0.04
H -1.28 -3.21 -3.76
H -0.06 -3.26 2.56
N -1.14 -2.25 -3.50
H -2.46 1.56 -2.95
C 0.41 -2.58 1.84
N 0.75 1.41 -0.98
C 0.79 0.67 -3.31
H 0.90 0.52 4.35
C 1.08 0.29 1.10
H 1.78 2.33 -2.52
H 2.05 -0.78 4.04
C -1.53 -0.34 -2.75
H 1.26 0.84 -4.27
C -2.28 0.81 -2.18
H 1.46 -2.86 1.76
C 0.57 0.10 -0.34
N 0.01 -1.63 -3.73
H 2.15 0.07 1.12
C 0.92 1.81 1.31
H -2.13 -1.04 3.10
C 0.99 -0.52 4.04

Structure: Cc1n[nH]nc1/C=C\N1CC[C@@H]([Si](C)(C)C)C1

24
C9H10N2O2S
C 0.03 0.31 -1.51
C -0.29 -0.54 3.10
H -2.15 2.06 -0.24
O 1.85 1.11 0.24
S 1.69 0.09 -0.82
O -0.14 2.76 -2.13
H 2.37 0.07 -3.11
C -1.13 -1.95 0.95
H 3.58 0.78 -2.02
C -0.92 -0.58 0.80
H -1.05 -3.60 2.33
C -0.44 1.77 -1.52
H -1.48 -2.55 0.13
N -0.48 -1.85 3.26
C -1.16 0.05 -0.54
H 0.05 -0.00 3.98
H -0.28 1.20 1.84
C 2.53 0.74 -2.27
H -0.02 -0.21 -2.47
N -1.38 1.50 -0.56
H 2.14 1.74 -2.48
C -0.89 -2.53 2.19
C -0.49 0.14 1.91
H -1.96 -0.50 -1.05

Structure: C[S@@](=O)[C@@H]1C(=O)N[C@@H]1c1ccncc1

24
C9H10N2O2S
H 3.21 0.97 2.84
C -0.34 1.43 -1.53
C -3.46 0.86 -1.31
C 1.13 -1.78 1.26
H -3.66 1.28 -0.33
S -2.34 -0.53 -1.14
H 0.56 -2.60 0.85
C 1.82 -1.93 2.46
H 2.04 1.42 0.70
N 2.55 -0.97 3.02
H 1.60 0.78 -2.21
C 2.61 0.20 2.37
H -3.01 1.60 -1.97
O -1.95 -0.98 -2.50
O -0.73 2.40 -2.11
C 1.95 0.46 1.18
C 0.41 -0.34 -0.66
H 1.79 -2.87 2.98
H 0.27 -1.28 -1.20
C 1.19 -0.55 0.60
H -4.37 0.46 -1.74
H -1.16 0.82 0.48
N 0.85 0.75 -1.53
C -0.94 0.43 -0.51

Structure: C[S@@](=O)[C@@H]1C(=O)N[C@H]1c1ccncc1